Hydrolysis of the C(=O)-O bond with O by substituent, computed (gas phase, 298.15 K, ±0.7 kcal/mol)

substituent: molecule, product, reaction enthalpy (kcal/mol)
methylthio: CSC(CC(C)C)OC(C)=O, CC(=O)O + CSC(O)CC(C)C, 2.3
propynyl: CC#CC(CC(C)C)OC(C)=O, CC#CC(O)CC(C)C + CC(=O)O, 3.1
isopropenyl: C=C(C)C(CC(C)C)OC(C)=O, C=C(C)C(O)CC(C)C + CC(=O)O, 3.4
4-pyridyl: CC(=O)OC(CC(C)C)c1ccncc1, CC(=O)O + CC(C)CC(O)c1ccncc1, 3.5
isopropyl: CC(=O)OC(CC(C)C)C(C)C, CC(=O)O + CC(C)CC(O)C(C)C, 4.8
H: CC(=O)OCCC(C)C, CC(=O)O + CC(C)CCO, 4.8
silyl: CC(=O)OC([SiH3])CC(C)C, CC(=O)O + CC(C)CC(O)[SiH3], 5.0